Calculated bond dissociation enthalpies (isolated molecules, 298.15 K, ±0.5 kcal/mol):

**N#CC(N)COC(F)(F)F**

| bond | radicals formed | bond dissociation enthalpy (kcal/mol) |
| --- | --- | --- |
| C-F | N#CC(N)CO[C](F)F + [F] (fluorine atom) | 128.1 |
| C-C | [C]#N + N[CH]COC(F)(F)F | 108.8 |
| N-H | N#CC([NH])COC(F)(F)F + [H] (hydrogen atom) | 104.1 |
| C-O | N#CC(N)C[O] + F[C](F)F | 103.8 |
| C-H | N#CC(N)[CH]OC(F)(F)F + [H] (hydrogen atom) | 101.4 |
| C-O | [CH2]C(N)C#N + [O]C(F)(F)F | 98.4 |
| C-H | N#C[C](N)COC(F)(F)F + [H] (hydrogen atom) | 82.7 |
| C-N | N#C[CH]COC(F)(F)F + [NH2] (amino radical) | 79.8 |
| C-C | N#C[CH]N + [CH2]OC(F)(F)F | 73.3 |

**N#CC(N)Cc1ccc(F)cc1**

| bond | radicals formed | bond dissociation enthalpy (kcal/mol) |
| --- | --- | --- |
| C-F | N#CC(N)Cc1cc[c]cc1 + [F] (fluorine atom) | 126.6 |
| C-H | N#CC(N)Cc1c[c]c(F)cc1 + [H] (hydrogen atom) | 115.4 |
| C-H | N#CC(N)Cc1[c]cc(F)cc1 + [H] (hydrogen atom) | 113.2 |
| C-C | [C]#N + N[CH]Cc1ccc(F)cc1 | 112.5 |
| C-C | [CH2]C(N)C#N + Fc1cc[c]cc1 | 106.0 |
| N-H | N#CC([NH])Cc1ccc(F)cc1 + [H] (hydrogen atom) | 103.7 |
| C-H | N#CC(N)[CH]c1ccc(F)cc1 + [H] (hydrogen atom) | 92.5 |
| C-H | N#C[C](N)Cc1ccc(F)cc1 + [H] (hydrogen atom) | 83.3 |
| C-N | N#C[CH]Cc1ccc(F)cc1 + [NH2] (amino radical) | 79.6 |
| C-C | N#C[CH]N + [CH2]c1ccc(F)cc1 | 63.2 |

**N#CCC(N)C#N**

| bond | radicals formed | bond dissociation enthalpy (kcal/mol) |
| --- | --- | --- |
| C-C | [C]#N + [CH2]C(N)C#N | 119.6 |
| C-C | N#CC[CH]N + [C]#N | 109.0 |
| N-H | N#CCC([NH])C#N + [H] (hydrogen atom) | 104.0 |
| C-H | N#C[CH]C(N)C#N + [H] (hydrogen atom) | 95.8 |
| C-H | N#CC[C](N)C#N + [H] (hydrogen atom) | 82.9 |
| C-N | N#C[CH]CC#N + [NH2] (amino radical) | 79.7 |
| C-C | [CH2]C#N + N#C[CH]N | 65.1 |